Distorted molecules: computed forces (eV/Å, ±0.009) and positions (Å); atoms in the order of the SMILES, hydrogens last

C=C[C@H](CC#N)S/C=C/c1ccc(C)cc1:

Energy above the relaxed shape: 0.677 eV

atom Fx Fy Fz x y z
C1 0.015 -0.003 0.008 2.031 -3.090 -1.093
C2 -0.020 -0.001 -0.026 1.332 -2.930 -2.216
C3 0.014 -0.015 0.010 1.335 -1.712 -3.088
C4 -0.021 -0.006 -0.012 2.410 -0.674 -2.762
C5 0.094 -0.038 -0.006 3.764 -1.199 -2.940
N6 -0.072 0.036 0.006 4.829 -1.622 -3.096
S7 -0.021 0.018 0.004 -0.315 -0.929 -3.080
C8 0.031 -0.031 -0.019 -0.451 -0.505 -1.389
C9 0.018 -0.054 0.029 -1.005 0.648 -0.989
C10 -0.053 0.043 0.416 -1.274 1.030 0.400
C11 -0.058 -0.532 2.470 -1.098 0.159 1.481
C12 -1.463 7.006 -8.598 -1.325 0.499 2.876
C13 0.588 -2.111 0.896 -1.781 1.880 3.047
C14 -0.047 0.215 0.029 -2.081 2.315 4.453
C15 0.147 -0.436 0.001 -1.963 2.745 1.971
C16 -0.016 0.033 0.010 -1.715 2.326 0.669
H17 0.001 0.003 -0.001 2.716 -2.342 -0.719
H18 -0.001 0.001 0.009 1.950 -4.005 -0.526
H19 0.008 0.010 0.002 0.666 -3.718 -2.547
H20 -0.002 0.001 0.006 1.447 -2.022 -4.129
H21 -0.003 -0.002 0.011 2.297 -0.317 -1.738
H22 -0.001 0.010 -0.001 2.283 0.186 -3.417
H23 -0.013 0.013 -0.005 -0.125 -1.264 -0.687
H24 -0.005 0.005 0.011 -1.284 1.377 -1.742
H25 0.038 -0.052 -0.247 -0.776 -0.860 1.312
H26 0.874 -4.130 4.896 -1.197 -0.109 3.598
H27 -0.011 0.011 0.010 -3.105 2.057 4.728
H28 -0.016 0.027 0.050 -1.969 3.392 4.564
H29 -0.020 0.033 -0.018 -1.417 1.826 5.165
H30 0.013 -0.055 0.066 -2.300 3.758 2.151
H31 0.004 0.002 -0.007 -1.861 3.017 -0.152

O=CCSCc1ccc([N+](=O)[O-])cc1:

Energy above the relaxed shape: 2.982 eV

atom Fx Fy Fz x y z
O1 0.015 0.012 0.015 -1.874 -0.750 -2.791
C2 -0.015 -0.001 0.002 -0.812 -1.091 -3.259
C3 -0.015 -0.002 0.009 0.396 -1.391 -2.423
S4 0.000 0.012 0.008 1.455 0.076 -2.502
C5 0.188 0.090 -0.044 0.425 1.240 -1.562
C6 0.594 0.510 -1.467 0.236 0.835 -0.130
C7 0.121 0.049 -0.032 1.295 0.924 0.777
C8 1.314 0.225 0.772 1.127 0.553 2.101
C9 6.708 1.144 3.558 -0.118 0.089 2.503
N10 -0.816 -0.225 -0.028 -0.308 -0.298 3.907
O11 0.122 0.050 -0.097 -1.417 -0.687 4.243
O12 -0.037 0.058 -0.301 0.655 -0.204 4.655
C13 -13.673 -5.507 5.838 -0.900 0.089 1.522
C14 2.138 2.448 -7.484 -0.998 0.353 0.304
H15 0.003 0.001 0.002 -0.658 -1.128 -4.350
H16 0.005 -0.009 -0.018 0.124 -1.618 -1.394
H17 0.000 -0.005 0.005 0.982 -2.202 -2.853
H18 -0.015 -0.009 -0.002 -0.535 1.359 -2.061
H19 0.005 0.002 -0.027 0.966 2.183 -1.633
H20 -0.014 -0.004 0.002 2.258 1.283 0.439
H21 0.194 0.073 -0.079 1.930 0.622 2.818
H22 3.326 1.259 -1.104 -2.132 -0.393 1.986
H23 -0.149 -0.169 0.470 -1.812 0.262 -0.403